Computed positions (Å), relaxed positions (Å), forces (kcal/mol/Å, ±0.2) and work on the way back, half of force times distance (kcal/mol), distorted molecules. Atoms in the order of the SMILES, hydrogens last

## C=CC(C=C)OC/C=C/C1CCC1

atom x y z x0 y0 z0 Fx Fy Fz work
C1 -4.618 -0.518 -0.193 -4.691 -0.635 -0.150 -44.0 -20.3 62.9 4.1
C2 -3.457 -0.846 -0.713 -3.490 -0.811 -0.694 11.6 -7.2 214.7 1.7
C3 -2.131 -1.023 0.045 -2.202 -0.925 0.068 -21.8 93.6 -1.9 5.3
C4 -2.327 -1.261 1.490 -2.391 -1.286 1.510 -11.5 -45.0 127.4 2.2
C5 -1.980 -0.472 2.656 -2.013 -0.505 2.520 -4.8 -29.2 -183.7 13.1
O6 -1.355 -1.969 -0.574 -1.438 -1.918 -0.613 -23.5 -4.5 -33.7 1.5
C7 0.024 -1.946 -0.224 -0.073 -1.963 -0.208 -88.7 -113.0 68.0 5.8
C8 0.604 -0.782 -0.501 0.684 -0.740 -0.620 100.2 140.8 -110.8 13.6
C9 1.313 0.064 0.254 1.298 0.071 0.244 -1.9 9.3 35.4 -0.1
C10 2.073 1.389 -0.147 2.070 1.291 -0.112 -10.7 -190.8 -7.1 9.2
C11 2.458 1.602 -1.561 2.420 1.611 -1.580 0.3 -74.3 -51.3 0.1
C12 3.762 2.042 -1.024 3.769 2.174 -1.083 57.1 120.5 -92.8 10.9
C13 3.537 1.195 0.128 3.590 1.338 0.202 -51.9 243.8 116.0 20.3
H14 -4.873 -0.551 0.878 -4.828 -0.580 0.921 23.4 4.0 -2.7 0.4
H15 -5.594 -0.491 -0.642 -5.571 -0.534 -0.769 5.8 10.0 -31.8 1.9
H16 -3.432 -0.796 -1.621 -3.377 -0.865 -1.771 22.7 0.1 -236.1 18.3
H17 -1.699 0.123 -0.028 -1.674 0.035 0.014 -7.7 -58.1 1.2 2.5
H18 -2.801 -2.409 1.829 -2.859 -2.246 1.697 29.0 76.9 -31.0 7.5
H19 -1.454 0.447 2.358 -1.541 0.452 2.333 -7.8 -5.6 27.5 0.0
H20 -2.172 -0.969 3.519 -2.170 -0.791 3.549 -5.2 -10.1 64.5 0.1
H21 0.331 -2.854 -0.689 0.328 -2.849 -0.698 23.3 -9.2 -8.7 0.0
H22 -0.037 -2.061 0.830 0.005 -2.102 0.874 17.1 -16.6 32.4 1.4
H23 0.638 -0.600 -1.626 0.701 -0.519 -1.682 -4.8 7.8 29.6 -0.7
H24 1.403 -0.212 1.361 1.243 -0.169 1.304 -3.7 12.7 -31.7 1.5
H25 1.602 2.117 0.338 1.599 2.165 0.347 -31.2 79.5 40.7 2.1
H26 1.798 2.195 -2.088 1.755 2.270 -2.134 -20.5 32.4 -36.3 2.5
H27 2.681 0.581 -2.181 2.571 0.693 -2.148 -23.9 48.7 37.2 4.7
H28 4.607 2.036 -1.745 4.652 1.988 -1.690 -1.1 -22.5 16.0 1.0
H29 3.728 3.220 -0.948 3.698 3.240 -0.872 -4.2 -47.9 23.7 0.5
H30 3.899 1.696 1.122 3.903 1.769 1.150 -15.2 -13.5 -31.2 -1.0
H31 4.020 0.424 0.179 4.028 0.347 0.091 93.5 -212.8 -6.6 8.9

Sum of the work: 139.3 kcal/mol. Energy above the relaxed shape: 138.5 kcal/mol

## C=CN(CCl)C(=O)O

atom x y z x0 y0 z0 Fx Fy Fz work
C1 0.974 1.334 1.462 0.926 1.259 1.446 -73.1 -114.2 13.3 5.9
C2 0.247 0.152 1.137 0.232 0.169 1.120 50.3 83.9 -12.0 0.4
N3 0.063 -0.240 -0.189 -0.028 -0.246 -0.198 -61.3 -36.4 -30.1 3.0
C4 0.595 0.526 -1.281 0.557 0.442 -1.297 -163.6 -85.1 -61.8 7.2
Cl5 -0.269 2.024 -1.704 -0.289 1.982 -1.682 -2.4 7.0 5.2 -0.1
C6 -0.977 -1.241 -0.585 -0.936 -1.236 -0.499 57.5 30.3 161.0 8.2
O7 -1.186 -1.666 -1.619 -1.220 -1.585 -1.617 -19.6 -21.5 -127.7 -0.7
O8 -1.505 -1.831 0.554 -1.467 -1.790 0.608 54.4 76.2 18.8 3.1
H9 1.304 2.002 0.748 1.310 1.960 0.721 15.1 28.6 -25.2 -0.2
H10 0.995 1.488 2.515 1.094 1.468 2.489 10.7 11.9 9.1 0.3
H11 -0.169 -0.523 1.839 -0.175 -0.487 1.869 -3.8 -5.0 14.8 0.1
H12 0.477 -0.142 -2.204 0.488 -0.176 -2.181 11.3 24.9 31.0 0.0
H13 1.490 0.709 -1.050 1.583 0.704 -1.063 162.8 43.0 30.5 7.3
H14 -2.101 -2.494 0.347 -2.074 -2.464 0.284 -38.3 -43.5 -26.9 -0.3

Sum of the work: 34.3 kcal/mol. Energy above the relaxed shape: 33.9 kcal/mol

## COc1ccc([C@H](O)[C@H](O)CCCO)cc1

atom x y z x0 y0 z0 Fx Fy Fz work
C1 -5.191 -1.075 1.116 -5.108 -0.966 1.142 12.9 194.1 20.0 11.4
O2 -4.584 -0.640 -0.047 -4.454 -0.650 -0.070 88.0 -1.3 -36.2 6.1
C3 -3.056 -0.783 -0.044 -3.113 -0.879 -0.122 -95.8 -38.1 4.9 4.4
C4 -2.456 -0.647 -1.301 -2.495 -0.584 -1.339 -136.1 77.1 -74.2 6.5
C5 -1.173 -0.701 -1.575 -1.136 -0.789 -1.488 69.9 -47.8 74.3 6.6
C6 -0.407 -1.216 -0.490 -0.359 -1.280 -0.435 23.6 -14.1 55.0 2.5
C7 1.164 -1.367 -0.628 1.126 -1.427 -0.617 -79.8 -84.0 -44.1 3.8
O8 1.555 -2.354 0.337 1.650 -2.259 0.402 108.4 57.6 14.1 8.3
C9 1.795 -0.069 -0.648 1.843 -0.074 -0.603 89.6 -9.6 82.3 4.0
O10 3.270 -0.410 -0.872 3.222 -0.395 -0.742 -59.5 -7.5 18.9 2.6
C11 1.566 0.742 0.683 1.566 0.720 0.669 -6.3 28.7 -97.0 0.4
C12 2.504 1.965 0.771 2.508 1.899 0.910 -6.1 -257.7 275.8 27.7
C13 2.573 2.827 -0.122 2.580 2.909 -0.216 -30.7 262.5 -327.4 26.0
O14 3.372 2.414 -1.286 3.392 2.359 -1.260 -57.1 -225.3 199.6 8.2
C15 -1.010 -1.572 0.824 -0.985 -1.575 0.766 -15.2 24.0 -67.1 1.7
C16 -2.442 -1.413 1.037 -2.357 -1.380 0.932 134.1 60.3 -180.8 16.2
H17 -4.986 -1.966 1.380 -5.005 -2.024 1.381 20.0 -152.7 33.4 4.3
H18 -4.777 -0.394 1.965 -4.719 -0.369 1.969 -12.8 -24.8 -17.4 -0.7
H19 -6.197 -0.738 1.074 -6.156 -0.730 0.987 -24.7 -12.5 -6.0 -0.3
H20 -3.119 -0.193 -2.282 -3.100 -0.208 -2.152 29.3 -33.8 74.4 5.4
H21 -0.749 -0.539 -2.513 -0.668 -0.572 -2.442 12.2 7.6 -30.3 -0.7
H22 1.350 -1.888 -1.640 1.323 -1.877 -1.596 -6.5 23.4 25.5 0.8
H23 2.610 -2.089 0.468 2.606 -2.183 0.331 -88.5 -30.4 -10.0 2.3
H24 1.479 0.491 -1.417 1.509 0.492 -1.477 -25.7 41.1 -71.0 1.8
H25 3.677 0.429 -1.003 3.665 0.423 -0.996 13.9 25.3 -6.7 -0.2
H26 0.499 1.048 0.702 0.536 1.081 0.628 14.3 -0.3 -1.9 0.3
H27 1.692 0.016 1.374 1.633 0.040 1.520 15.8 -37.8 67.8 4.0
H28 2.214 2.362 1.743 2.179 2.423 1.810 -1.8 16.4 -0.9 0.5
H29 3.543 1.599 1.055 3.520 1.542 1.109 -21.3 4.0 -13.7 -0.2
H30 1.592 3.366 -0.660 1.579 3.131 -0.597 33.3 -45.7 38.9 6.4
H31 3.059 3.705 0.092 3.029 3.837 0.140 27.4 48.1 37.6 3.7
H32 3.557 2.951 -1.878 3.399 2.963 -2.003 48.7 192.4 -184.1 8.8
H33 -0.367 -1.951 1.602 -0.396 -1.971 1.581 0.5 -2.2 -2.2 0.0
H34 -2.802 -1.627 1.879 -2.813 -1.625 1.878 -73.8 -37.2 148.6 0.3

Sum of the work: 172.9 kcal/mol. Energy above the relaxed shape: 165.6 kcal/mol

## C#CCN(CCO)C(=O)O

atom x y z x0 y0 z0 Fx Fy Fz work
C1 -1.328 -2.468 0.423 -1.351 -2.482 0.444 30.0 27.1 40.7 -0.1
C2 -0.397 -1.733 0.911 -0.457 -1.738 0.759 -147.0 -125.8 -86.4 11.3
C3 0.672 -0.899 1.093 0.615 -0.800 1.119 28.6 141.0 90.0 7.3
N4 0.832 0.306 0.146 0.844 0.227 0.116 64.4 -105.2 -34.1 5.1
C5 0.233 1.540 0.302 0.194 1.527 0.227 -49.4 30.8 -12.5 1.2
C6 -1.215 1.535 -0.226 -1.220 1.557 -0.324 -19.9 -55.3 -49.4 1.9
O7 -2.265 0.788 0.506 -2.138 0.843 0.483 17.8 117.3 -2.4 4.4
C8 1.475 0.035 -1.138 1.492 -0.055 -1.041 -71.8 -203.8 303.4 23.3
O9 1.639 0.752 -1.938 1.624 0.707 -1.974 48.3 183.9 -225.8 -0.4
O10 1.899 -1.321 -1.055 2.004 -1.309 -1.040 -28.2 47.8 16.5 -1.1
H11 -2.267 -3.158 0.215 -2.131 -3.149 0.167 61.6 46.0 13.9 4.1
H12 1.606 -1.370 1.387 1.533 -1.358 1.286 2.0 -0.6 -16.5 0.8
H13 0.381 -0.308 2.173 0.350 -0.296 2.047 18.7 -30.0 -58.6 3.2
H14 0.801 2.302 -0.266 0.808 2.243 -0.316 -7.6 -9.9 3.0 0.2
H15 0.220 1.871 1.320 0.176 1.801 1.281 2.2 0.1 18.1 -0.4
H16 -1.271 1.148 -1.350 -1.217 1.188 -1.352 13.4 11.9 50.7 0.5
H17 -1.571 2.492 -0.316 -1.565 2.591 -0.336 -20.3 57.2 3.9 2.7
H18 -1.967 -0.044 0.399 -2.003 -0.100 0.346 23.2 -110.1 -4.8 2.8
H19 2.356 -1.338 -1.855 2.441 -1.398 -1.893 33.9 -22.5 -49.6 3.1

Sum of the work: 69.8 kcal/mol. Energy above the relaxed shape: 70.8 kcal/mol

## CS[C@@H]1C=C[C@@H](S)C=C1

atom x y z x0 y0 z0 Fx Fy Fz work
C1 0.493 -2.222 -1.143 0.493 -2.222 -1.143 -117.1 -43.0 -67.7 0.0
S2 0.042 -1.019 -2.402 0.042 -1.019 -2.402 -1.0 0.5 -1.5 0.0
C3 -0.260 0.451 -1.346 -0.260 0.451 -1.346 0.2 0.1 -0.4 0.0
C4 0.997 0.857 -0.653 0.997 0.857 -0.653 -0.1 -0.5 0.6 0.0
C5 1.139 0.843 0.675 1.139 0.843 0.675 -0.4 0.2 -0.2 0.0
C6 0.027 0.500 1.613 0.027 0.500 1.613 0.4 -0.5 0.3 0.0
S7 -0.226 1.848 2.831 -0.226 1.848 2.831 0.1 0.2 0.2 0.0
C8 -1.255 0.174 0.918 -1.255 0.174 0.918 -0.1 0.4 -0.3 0.0
C9 -1.391 0.191 -0.409 -1.391 0.191 -0.409 -0.7 -0.3 0.3 0.0
H10 1.281 -1.946 -0.674 1.388 -1.909 -0.610 121.7 43.6 71.1 9.6
H11 0.693 -3.154 -1.667 0.693 -3.154 -1.667 -2.1 0.0 -0.6 0.0
H12 -0.324 -2.373 -0.441 -0.324 -2.373 -0.441 -1.6 -0.9 -1.5 0.0
H13 -0.546 1.203 -2.086 -0.546 1.203 -2.086 0.1 -0.2 0.2 0.0
H14 1.833 1.127 -1.284 1.833 1.127 -1.284 0.1 0.1 -0.2 0.0
H15 2.081 1.125 1.125 2.081 1.125 1.125 0.2 -0.1 0.1 0.0
H16 0.325 -0.331 2.259 0.325 -0.331 2.259 -0.1 0.2 -0.2 0.0
H17 -0.563 2.774 1.925 -0.563 2.774 1.925 -0.1 0.1 -0.1 0.0
H18 -2.105 -0.045 1.551 -2.105 -0.045 1.551 0.0 0.0 -0.1 0.0
H19 -2.349 -0.038 -0.858 -2.349 -0.038 -0.858 0.3 0.1 0.1 0.0

Sum of the work: 9.6 kcal/mol. Energy above the relaxed shape: 8.4 kcal/mol